## Bonds broken and formed (computed, isolated molecules, 298.15 K, bond dissociation enthalpies in kJ/mol, ±2 kJ/mol)

CC(=O)C(=O)CCC(=O)O + hydrogen chloride (Cl) -> CC(=O)C(=O)CCl + acetic acid (CC(=O)O)
Broken: C-C in CC(=O)C(=O)CCC(=O)O 336, Cl-H in hydrogen chloride (Cl) 431
Formed: C-Cl in CC(=O)C(=O)CCl 307, C-H in acetic acid (CC(=O)O) 413
ΔH = 767 - 720 = 47 kJ/mol

CC(=O)C(=O)CCN + hydrogen ([H][H]) -> methane (C) + NCCC(=O)C=O
Broken: C-C in CC(=O)C(=O)CCN 354, H-H in hydrogen ([H][H]) 435
Formed: C-H in methane (C) 438, C-H in NCCC(=O)C=O 369
ΔH = 789 - 807 = -18 kJ/mol

CC(=O)C(=O)COc1ccccc1 + hydrogen peroxide (OO) -> CC(=O)C(=O)CO + hydroperoxybenzene (OOc1ccccc1)
Broken: C-O in CC(=O)C(=O)COc1ccccc1 234, O-O in hydrogen peroxide (OO) 210
Formed: C-O in CC(=O)C(=O)CO 366, O-O in hydroperoxybenzene (OOc1ccccc1) 95
ΔH = 444 - 461 = -17 kJ/mol